# Calculated bond dissociation enthalpies of CC(C)(C)CC(O)CON=O (gas phase, 298.15 K, ±2 kJ/mol)

bond	radicals formed	bond dissociation enthalpy (kJ/mol)
N-O	CC(C)(C)CC(O)C[O] + [N]=O	170
C-O	[CH2]C(O)CC(C)(C)C + [O]N=O	257
C-C	CC(C)(C)C[CH]O + [CH2]ON=O	353
C-C	[CH3] + C[C](C)CC(O)CON=O	359
C-C	[CH2]C(C)(C)C + O=NOC[CH]O	359
C-C	C[C](C)C + [CH2]C(O)CON=O	360
C-H	CC(C)(C)C[C](O)CON=O + [H]	388
C-O	CC(C)(C)C[CH]CON=O + [OH]	397
C-H	CC(C)(C)CC(O)[CH]ON=O + [H]	409
C-H	CC(C)(C)[CH]C(O)CON=O + [H]	416
C-H	[CH2]C(C)(C)CC(O)CON=O + [H]	426
O-H	CC(C)(C)CC([O])CON=O + [H]	446